Conformers of COCn1ccnn1 (calculated, gas phase, atoms numbered as in the SMILES, hydrogens last, ±0.1 kcal/mol):

conformer: shape | energy above the lowest (kcal/mol)
1: C1-O2-C3-N4 68°; O2-C3-N4-C5 68° | 0.00
2: C1-O2-C3-N4 -69°; O2-C3-N4-C5 94° | 2.10